## Effects of one substituent, computed (gas phase, 298.15 K, machine-learned potential, ±0.03 eV)

### Bond dissociation enthalpy

substituent: molecule; product; bond dissociation enthalpy (eV)
- isopropenyl: C=C(C)COCP(C)C; [CH2]C(=C)C + CP(C)C[O]; 2.829
- 4-methylphenyl: Cc1ccc(COCP(C)C)cc1; [CH2]c1ccc(C)cc1 + CP(C)C[O]; 2.852
- formyl: CP(C)COCC=O; CP(C)C[O] + [CH2]C=O; 2.989
- H: COCP(C)C; [CH3] + CP(C)C[O]; 3.296
- cyanomethyl: CP(C)COCCC#N; CP(C)C[O] + [CH2]CC#N; 3.427
- propargyl: C#CCCOCP(C)C; C#CC[CH2] + CP(C)C[O]; 3.437
- aminomethyl: CP(C)COCCN; CP(C)C[O] + [CH2]CN; 3.449

### Hydrogenation of the C=C bond with [H][H]

substituent: molecule; product; reaction enthalpy (eV)
- carboxy: O=C(O)C1C=COC=C1; O=C(O)C1C=COCC1; -1.185
- methoxycarbonyl: COC(=O)C1C=COC=C1; COC(=O)C1C=COCC1; -1.183
- 2-furyl: C1=CC(c2ccco2)C=CO1; C1=CC(c2ccco2)CCO1; -1.180
- ethynyl: C#CC1C=COC=C1; C#CC1C=COCC1; -1.167
- formyl: O=CC1C=COC=C1; O=CC1C=COCC1; -1.164
- propynyl: CC#CC1C=COC=C1; CC#CC1C=COCC1; -1.161
- acetamido: CC(=O)NC1C=COC=C1; CC(=O)NC1C=COCC1; -1.125
- dihydroxyboryl: OB(O)C1C=COC=C1; OB(O)C1C=COCC1; -1.122
- chloromethyl: ClCC1C=COC=C1; ClCC1C=COCC1; -1.121
- fluoromethyl: FCC1C=COC=C1; FCC1C=COCC1; -1.120
- cyanomethyl: N#CCC1C=COC=C1; N#CCC1C=COCC1; -1.117
- silyl: [SiH3]C1C=COC=C1; [SiH3]C1C=COCC1; -1.117
- methoxymethyl: COCC1C=COC=C1; COCC1C=COCC1; -1.116
- 4-pyridyl: C1=CC(c2ccncc2)C=CO1; C1=CC(c2ccncc2)CCO1; -1.112
- H: C1=COC=CC1; C1=COCCC1; -1.112
- propargyl: C#CCC1C=COC=C1; C#CCC1C=COCC1; -1.112
- benzyl: C1=CC(Cc2ccccc2)C=CO1; C1=CC(Cc2ccccc2)CCO1; -1.111
- difluoromethyl: FC(F)C1C=COC=C1; FC(F)C1C=COCC1; -1.110
- methyl: CC1C=COC=C1; CC1C=COCC1; -1.108
- 2-oxopropyl: CC(=O)CC1C=COC=C1; CC(=O)CC1C=COCC1; -1.108
- 4-nitrophenyl: O=[N+]([O-])c1ccc(C2C=COC=C2)cc1; O=[N+]([O-])c1ccc(C2C=COCC2)cc1; -1.107
- 4-chlorophenyl: Clc1ccc(C2C=COC=C2)cc1; Clc1ccc(C2C=COCC2)cc1; -1.105
- 4-cyanophenyl: N#Cc1ccc(C2C=COC=C2)cc1; N#Cc1ccc(C2C=COCC2)cc1; -1.105
- 4-methoxyphenyl: COc1ccc(C2C=COC=C2)cc1; COc1ccc(C2C=COCC2)cc1; -1.104
- 4-methylphenyl: Cc1ccc(C2C=COC=C2)cc1; Cc1ccc(C2C=COCC2)cc1; -1.104
- phenyl: C1=CC(c2ccccc2)C=CO1; C1=CC(c2ccccc2)CCO1; -1.104
- hydroxymethyl: OCC1C=COC=C1; OCC1C=COCC1; -1.103
- cyclopropyl: C1=CC(C2CC2)C=CO1; C1=CC(C2CC2)CCO1; -1.101
- trifluoromethoxy: FC(F)(F)OC1C=COC=C1; FC(F)(F)OC1C=COCC1; -1.094
- chloro: ClC1C=COC=C1; ClC1C=COCC1; -1.090
- trimethylsilyl: C[Si](C)(C)C1C=COC=C1; C[Si](C)(C)C1C=COCC1; -1.085
- mercapto: SC1C=COC=C1; SC1C=COCC1; -1.079
- fluoro: FC1C=COC=C1; FC1C=COCC1; -1.074
- amino: NC1C=COC=C1; NC1C=COCC1; -1.060
- dimethylphosphino: CP(C)C1C=COC=C1; CP(C)C1C=COCC1; -1.057
- methylsulfonyl: CS(=O)(=O)C1C=COC=C1; CS(=O)(=O)C1C=COCC1; -1.050
- tert-butyl: CC(C)(C)C1C=COC=C1; CC(C)(C)C1C=COCC1; -1.044
- dimethylamino: CN(C)C1C=COC=C1; CN(C)C1C=COCC1; -1.040
- methylsulfinyl: CS(=O)C1C=COC=C1; CS(=O)C1C=COCC1; -1.037
- methylthio: CSC1C=COC=C1; CSC1C=COCC1; -1.033